# Conformers of CC[C@H]1CCC[C@H](OC)[C@](C)(/C=N/O)C[C@H]1[C@H](O)c1nn[nH]n1 (calculated, gas phase, atoms numbered as in the SMILES, hydrogens last, ±0.004 eV)

conformer	shape	ΔE (eV)
1	C1-C2-C3-C4 49°; C6-C7-O8-C9 69°; C7-C10-C12-N13 -131°; C12-N13-O14-H44 -178°; C15-C16-C17-O18 -61°; hydrogen bond O18-H···N13 1.85 Å	0.000
2	C1-C2-C3-C4 177°; C6-C7-O8-C9 89°; C7-C10-C12-N13 -172°; C12-N13-O14-H44 179°; C15-C16-C17-O18 59°; hydrogen bond O18-H···N23 2.15 Å	0.049
3	C1-C2-C3-C4 160°; C6-C7-O8-C9 78°; C7-C10-C12-N13 -133°; C12-N13-O14-H44 -179°; C15-C16-C17-O18 -167°; hydrogen bond O18-H···N23 2.19 Å	0.089
4	C1-C2-C3-C4 66°; C6-C7-O8-C9 81°; C7-C10-C12-N13 -143°; C12-N13-O14-H44 -180°; C15-C16-C17-O18 66°; hydrogen bond O18-H···N20 2.12 Å	0.128
5	C1-C2-C3-C4 66°; C6-C7-O8-C9 79°; C7-C10-C12-N13 -141°; C12-N13-O14-H44 179°; C15-C16-C17-O18 67°; hydrogen bond O18-H···N23 2.20 Å	0.153